Reaction enthalpies from bond strengths (computed, isolated molecules, 298.15 K, bond dissociation enthalpies in kcal/mol, from a machine-learned potential, ±0.5 kcal/mol):

CC(=N)OCC(=O)O + N (ammonia) → CC(=N)OCC(N)=O + O (water): ΔH -2.4 kcal/mol
  broken: C-O in CC(=N)OCC(=O)O 108.9, N-H in N (ammonia) 107.2
  formed: C-N in CC(=N)OCC(N)=O 99.9, O-H in O (water) 118.6